Reaction enthalpies from bond strengths, computed (isolated molecules, 298.15 K, bond dissociation enthalpies in kJ/mol, ±2 kJ/mol)

C#CCS(=O)(=O)NCC1CC1 + CCl → C + C#CCS(=O)(=O)NCC1CC1Cl; broken H-C in C#CCS(=O)(=O)NCC1CC1 456.5, C-Cl in CCl 349.7; formed H-C in C 438.0, C-Cl in C#CCS(=O)(=O)NCC1CC1Cl 379.2; ΔH 806.2 - 817.2 = -11.0 kJ/mol

C#CCS(=O)(=O)NCCC + OO → C#CCS(=O)(=O)NCCCO + O; broken C-H in C#CCS(=O)(=O)NCCC 422.7, O-O in OO 209.5; formed C-O in C#CCS(=O)(=O)NCCCO 404.5, H-O in O 496.4; ΔH 632.2 - 900.9 = -268.7 kJ/mol

C#CCS(=O)(=O)NCCN + ClCl → C#CCl + NCCNS(=O)(=O)CCl; broken C-C in C#CCS(=O)(=O)NCCN 523.4, Cl-Cl in ClCl 242.0; formed C-Cl in C#CCl 458.6, C-Cl in NCCNS(=O)(=O)CCl 344.3; ΔH 765.4 - 802.9 = -37.5 kJ/mol